Calculated geometry (gas phase, Å, at the energy minimum)

55
C19H32O4
C 3.601 1.706 -0.256
C 3.889 -2.103 -2.124
H -4.520 3.492 2.322
H -1.675 2.232 3.715
H -3.756 4.213 -0.485
C -1.478 0.053 0.097
C 2.652 -1.659 -1.348
H -3.326 1.609 3.687
H 3.798 -1.817 -3.173
C -2.413 1.721 3.098
H -3.097 -0.822 1.159
C -3.425 1.331 0.996
O 3.697 -3.667 1.205
C -2.732 2.423 1.792
H -5.264 3.551 0.105
H 4.784 -1.629 -1.728
H -4.372 1.114 1.505
C -3.685 3.595 1.627
H 4.796 -2.054 0.417
H 3.827 -1.663 1.855
H 1.654 0.184 -0.834
H 1.390 -1.667 -3.101
C 3.862 -2.253 0.941
C 1.422 -2.145 -2.116
H -0.816 0.364 2.517
C -0.662 -0.998 -2.052
H 4.427 1.983 0.393
H -1.789 2.649 1.280
C 2.604 -3.749 0.269
H 3.688 2.251 -1.201
H 4.025 -3.184 -2.083
C -3.743 2.028 -0.319
H 2.691 0.292 -2.278
H -2.227 -1.741 -0.798
C -1.901 0.344 2.608
C -1.829 -0.778 -1.123
O 0.214 -1.904 -1.413
H 2.880 -4.334 -0.612
H 1.762 -1.764 0.593
H -2.842 2.106 -0.931
O 3.675 0.315 -0.464
H -2.643 -0.262 -1.642
H -0.156 -0.048 -2.252
H 2.655 1.981 0.220
C -2.515 0.099 1.197
H -2.164 -0.459 3.294
C -4.182 3.444 0.157
C 2.598 -2.226 0.071
H 1.506 -3.224 -2.277
C 2.605 -0.139 -1.269
H 1.711 -4.180 0.720
H -3.223 4.565 1.807
H -4.513 1.536 -0.913
H -1.008 -1.414 -3.004
O -0.455 0.703 0.149

Structure: COC[C@](C)(COCCC(=O)[C@H]1CC[C@@H]2CCC[C@H]21)C1COC1

55
C19H32O4
H -0.715 -0.792 0.709
O 3.274 3.775 -1.447
O -3.238 1.054 0.281
C -2.385 0.488 0.931
C -1.850 -3.137 -2.388
H -2.724 1.441 2.806
H -2.622 -4.137 -0.650
H -4.243 -3.136 0.926
H -1.828 -2.846 1.334
H -1.637 3.035 1.299
O 3.004 0.188 -1.262
H -1.294 0.398 2.803
H 3.803 1.397 2.373
C 2.641 -0.639 -2.343
C 2.338 1.281 0.779
H 4.768 3.517 0.015
H 1.422 1.987 2.596
C -2.123 -1.238 -0.914
H 0.852 0.392 2.071
H -0.345 -1.542 -2.170
H 2.645 3.359 1.147
C 3.512 0.712 1.575
C 1.142 1.390 1.718
H -3.828 -3.989 -1.923
H -1.264 -4.004 -2.691
C 2.697 2.686 0.289
C 2.006 3.326 -0.921
C -1.868 1.113 2.215
H 3.249 -0.246 2.027
H -2.572 -1.682 2.425
C 1.949 0.319 -0.338
H 1.783 -0.224 -2.882
C -3.406 -2.126 -0.835
H 3.494 -0.691 -3.014
C -1.026 2.336 1.866
C -3.778 -2.189 0.651
H 2.384 -1.647 -2.001
H -2.243 -2.665 -3.292
C -1.052 -2.120 -1.576
H 1.719 -0.663 0.103
H 1.327 4.153 -0.721
H -4.477 -1.390 0.898
C -1.792 -0.843 0.527
C -2.996 -3.478 -1.440
H 4.370 0.554 0.926
C -2.452 -1.951 1.375
H 1.044 0.671 -0.843
H -4.212 -1.687 -1.421
C 3.991 2.952 -0.500
H 4.413 2.072 -0.981
O 0.075 2.018 1.035
H 1.529 2.618 -1.600
H -0.676 2.829 2.779
H -2.307 -0.348 -1.513
H -0.478 -2.650 -0.808

Structure: COC[C@](C)(COCCC(=O)[C@H]1CC[C@@H]2CCC[C@@H]21)C1COC1

40
C11H23NO4S
H -1.286 1.768 -0.410
C -0.296 -0.521 0.813
C -2.447 0.207 -1.475
H 0.228 -0.707 -1.267
H 0.764 1.349 0.912
S 0.328 -2.628 2.587
H -2.736 0.166 -2.527
H -0.006 -4.809 2.787
C -0.616 -0.341 -0.676
H -3.317 0.450 -0.863
O 1.548 -2.024 3.032
H 4.054 -0.055 0.233
H -0.928 -2.583 0.638
C -1.451 -0.043 1.689
C -0.046 -2.031 0.960
C 0.950 0.291 1.145
H 1.603 -4.443 2.470
H -0.361 0.802 -3.133
C -0.464 1.599 -2.388
C 3.261 0.353 0.854
C -1.296 2.724 -2.991
H 0.806 -2.326 0.349
O -0.850 -2.576 3.396
H -1.243 -0.216 2.742
C 0.926 2.097 -2.013
O -1.835 -1.029 -1.050
H -1.622 1.024 1.550
C -1.170 1.004 -1.181
H 1.453 2.476 -2.889
H 3.432 0.072 1.896
N 0.637 -4.217 2.283
H 3.266 1.444 0.772
H -0.817 3.128 -3.882
H -2.364 -0.579 1.436
O 2.043 -0.186 0.390
H 1.530 1.307 -1.564
H 1.171 0.213 2.213
H 0.850 2.916 -1.293
H -2.293 2.384 -3.271
H -1.407 3.539 -2.273

Structure: COC[C@](C)(CS(N)(=O)=O)[C@H]1OC[C@@H]1C(C)C

40
C11H23NO4S
H 1.748 -0.908 1.325
H -2.531 0.570 -1.657
H -1.735 3.683 0.296
H 0.336 0.705 4.164
C -0.078 -1.265 0.216
C 0.322 -2.555 -0.527
C -0.318 1.359 -0.175
H -1.795 4.239 -1.376
C -1.574 -1.418 0.510
S 2.016 -2.900 -0.991
H -3.070 1.596 -0.328
H 0.076 -3.419 0.094
H 1.869 0.273 3.369
C -1.157 2.180 -1.142
H -0.253 -2.648 -1.450
H -0.242 4.069 -0.560
C 0.101 -0.037 -0.683
O 1.483 0.394 -0.803
O 0.116 -0.177 2.358
H 2.062 -2.031 -3.033
H -0.661 2.156 -2.120
O 2.838 -2.678 0.153
H -2.137 -1.546 -0.416
O 1.965 -4.176 -1.631
H -1.745 -2.295 1.134
C 0.705 -1.157 1.524
C 0.840 -0.045 3.561
C 1.182 1.670 -0.188
H 1.496 2.496 -0.826
H -1.960 -0.550 1.038
C -2.556 1.596 -1.291
H -3.150 2.185 -1.989
H 0.866 -0.991 4.109
N 2.473 -1.841 -2.132
H 1.652 1.749 0.792
H 2.427 -0.872 -1.829
H -0.762 1.360 0.817
H 0.690 -2.131 2.030
C -1.233 3.628 -0.671
H -0.306 -0.270 -1.675

Structure: COC[C@](C)(CS(N)(=O)=O)[C@@H]1OC[C@H]1C(C)C